**Calculated conformers (isolated molecules, atoms numbered as in the SMILES, hydrogens last, machine-learned potential, ±0.4 kJ/mol)**

**NC(=O)[C@@H]1CNCC[C@@H]1S(=O)(=O)[C@@H](NO)C(=O)Nc1ncon1**

{"conformer": "1", "shape": "H24-N1-C2-O3 11°; N1-C2-C4-C5 -145°; C8-C9-S10-O11 -35°; C9-S10-C13-N14 -73°; S10-C13-N14-O15 -166°; C2 on C4 axial; S10 on C9 equatorial; hydrogen bond N1-H···O12 2.25 Å; hydrogen bond N6-H···O3 2.23 Å; hydrogen bond N18-H···O12 2.10 Å", "relative_energy_kj_per_mol": 0.00}
{"conformer": "2", "shape": "H24-N1-C2-O3 14°; N1-C2-C4-C5 -133°; C8-C9-S10-O11 -164°; C9-S10-C13-N14 99°; S10-C13-N14-O15 -152°; C2 on C4 axial; S10 on C9 equatorial; hydrogen bond N6-H···O3 2.27 Å", "relative_energy_kj_per_mol": 6.28}
{"conformer": "3", "shape": "H24-N1-C2-O3 16°; N1-C2-C4-C5 -127°; C8-C9-S10-O11 63°; C9-S10-C13-N14 108°; S10-C13-N14-O15 -78°; C2 on C4 axial; S10 on C9 equatorial; hydrogen bond N14-H···N23 2.12 Å", "relative_energy_kj_per_mol": 15.41}
{"conformer": "4", "shape": "H24-N1-C2-O3 156°; N1-C2-C4-C5 -117°; C8-C9-S10-O11 78°; C9-S10-C13-N14 -67°; S10-C13-N14-O15 -59°; C2 on C4 axial; S10 on C9 equatorial; hydrogen bond N14-H···O3 2.09 Å; hydrogen bond N18-H···O11 1.95 Å", "relative_energy_kj_per_mol": 21.66}
{"conformer": "5", "shape": "H24-N1-C2-O3 -170°; N1-C2-C4-C5 -38°; C8-C9-S10-O11 -123°; C9-S10-C13-N14 172°; S10-C13-N14-O15 67°; hydrogen bond O15-H···O12 2.03 Å", "relative_energy_kj_per_mol": 22.43}

**NC(=O)[C@@H]1CNCC[C@H]1S(=O)(=O)[C@@H](NO)C(=O)Nc1ncon1**

{"conformer": "1", "shape": "H24-N1-C2-O3 158°; N1-C2-C4-C5 -107°; C8-C9-S10-O11 39°; C9-S10-C13-N14 87°; S10-C13-N14-O15 -173°; C2 on C4 equatorial; S10 on C9 equatorial", "relative_energy_kj_per_mol": 0.00}
{"conformer": "2", "shape": "H24-N1-C2-O3 162°; N1-C2-C4-C5 -92°; C8-C9-S10-O11 8°; C9-S10-C13-N14 -68°; S10-C13-N14-O15 -72°; C2 on C4 equatorial; S10 on C9 equatorial; hydrogen bond N14-H···O3 2.15 Å; hydrogen bond O15-H···O12 2.05 Å", "relative_energy_kj_per_mol": 6.60}
{"conformer": "3", "shape": "H24-N1-C2-O3 -1°; N1-C2-C4-C5 47°; C8-C9-S10-O11 67°; C9-S10-C13-N14 50°; S10-C13-N14-O15 -159°; hydrogen bond N1-H···N6 2.10 Å; hydrogen bond O15-H···O3 1.90 Å; hydrogen bond N18-H···O11 2.14 Å", "relative_energy_kj_per_mol": 8.84}
{"conformer": "4", "shape": "H24-N1-C2-O3 161°; N1-C2-C4-C5 -124°; C8-C9-S10-O11 69°; C9-S10-C13-N14 -57°; S10-C13-N14-O15 -162°; C2 on C4 equatorial; S10 on C9 equatorial; hydrogen bond O15-H···O17 2.19 Å; hydrogen bond N18-H···O11 2.01 Å", "relative_energy_kj_per_mol": 10.54}
{"conformer": "5", "shape": "H24-N1-C2-O3 10°; N1-C2-C4-C5 -88°; C8-C9-S10-O11 -11°; C9-S10-C13-N14 53°; S10-C13-N14-O15 79°; C2 on C4 equatorial; S10 on C9 equatorial; hydrogen bond O15-H···O17 1.99 Å; hydrogen bond N18-H···O12 1.95 Å", "relative_energy_kj_per_mol": 10.62}

**NC(=O)[C@@H]1CNCC[C@H]1S(=O)(=O)[C@H](NO)C(=O)Nc1ncon1**

{"conformer": "1", "shape": "H24-N1-C2-O3 163°; N1-C2-C4-C5 -85°; C8-C9-S10-O11 -12°; C9-S10-C13-N14 -167°; S10-C13-N14-O15 -65°; C2 on C4 equatorial; S10 on C9 equatorial; hydrogen bond O15-H···O11 2.07 Å; hydrogen bond N18-H···O15 2.06 Å", "relative_energy_kj_per_mol": 0.00}
{"conformer": "2", "shape": "H24-N1-C2-O3 -162°; N1-C2-C4-C5 3°; C8-C9-S10-O11 77°; C9-S10-C13-N14 34°; S10-C13-N14-O15 163°; hydrogen bond N1-H···N6 2.05 Å; hydrogen bond N14-H···O3 2.07 Å", "relative_energy_kj_per_mol": 18.68}
{"conformer": "3", "shape": "H24-N1-C2-O3 3°; N1-C2-C4-C5 -164°; C8-C9-S10-O11 -177°; C9-S10-C13-N14 60°; S10-C13-N14-O15 155°; hydrogen bond N1-H···O11 2.23 Å; hydrogen bond N14-H···N6 2.13 Å; hydrogen bond O15-H···O17 2.09 Å; hydrogen bond N18-H···O12 1.90 Å", "relative_energy_kj_per_mol": 20.41}
{"conformer": "4", "shape": "H24-N1-C2-O3 7°; N1-C2-C4-C5 -158°; C8-C9-S10-O11 -54°; C9-S10-C13-N14 -154°; S10-C13-N14-O15 159°; hydrogen bond N1-H···O12 2.17 Å; hydrogen bond N6-H···O17 2.17 Å; hydrogen bond N14-H···O11 2.18 Å", "relative_energy_kj_per_mol": 32.54}
{"conformer": "5", "shape": "H24-N1-C2-O3 175°; N1-C2-C4-C5 171°; C8-C9-S10-O11 -59°; C9-S10-C13-N14 -151°; S10-C13-N14-O15 -64°; hydrogen bond N1-H···O17 1.98 Å; hydrogen bond N18-H···O15 1.95 Å", "relative_energy_kj_per_mol": 32.60}

**NC(=O)[C@@H]1CNCC[C@@H]2NCCCC[C@H]21**

{"conformer": "1", "shape": "H16-N1-C2-O3 170°; N1-C2-C4-C5 57°; hydrogen bond N1-H···N6 2.19 Å", "relative_energy_kj_per_mol": 0.00}
{"conformer": "2", "shape": "H16-N1-C2-O3 5°; N1-C2-C4-C5 -118°", "relative_energy_kj_per_mol": 12.13}
{"conformer": "3", "shape": "H16-N1-C2-O3 175°; N1-C2-C4-C5 -102°", "relative_energy_kj_per_mol": 18.20}

**NC(=O)[C@@H]1CNCC[C@H]2NCCCC[C@@H]21**

{"conformer": "1", "shape": "H16-N1-C2-O3 8°; N1-C2-C4-C5 48°; hydrogen bond N1-H···N6 2.00 Å", "relative_energy_kj_per_mol": 0.00}
{"conformer": "2", "shape": "H16-N1-C2-O3 10°; N1-C2-C4-C5 51°; hydrogen bond N1-H···N6 2.01 Å", "relative_energy_kj_per_mol": 0.13}
{"conformer": "3", "shape": "H16-N1-C2-O3 -156°; N1-C2-C4-C5 -14°; hydrogen bond N1-H···N6 2.02 Å", "relative_energy_kj_per_mol": 8.94}
{"conformer": "4", "shape": "H16-N1-C2-O3 7°; N1-C2-C4-C5 -120°", "relative_energy_kj_per_mol": 12.54}
{"conformer": "5", "shape": "H16-N1-C2-O3 -7°; N1-C2-C4-C5 -161°", "relative_energy_kj_per_mol": 15.42}

**NC(=O)[C@@H]1CNCN1**

{"conformer": "1", "shape": "H9-N1-C2-O3 -178°; N1-C2-C4-C5 124°", "relative_energy_kj_per_mol": 0.00}
{"conformer": "2", "shape": "H9-N1-C2-O3 5°; N1-C2-C4-C5 -89°; hydrogen bond N8-H···O3 2.17 Å", "relative_energy_kj_per_mol": 5.16}
{"conformer": "3", "shape": "H9-N1-C2-O3 169°; N1-C2-C4-C5 -78°; hydrogen bond N8-H···O3 2.24 Å", "relative_energy_kj_per_mol": 12.66}
{"conformer": "4", "shape": "H9-N1-C2-O3 -173°; N1-C2-C4-C5 156°", "relative_energy_kj_per_mol": 13.07}